Bond lengths and angles of CC[C@@H]1N[C@@H](O)CC[C@@H]2OCO[C@@H](S(N)(=O)=O)[C@H]2S1, calculated (isolated molecules, atoms numbered as in the SMILES, hydrogens last)

| bond | length (Å) |
| --- | --- |
| C1-C2 | 1.525 |
| C2-C3 | 1.524 |
| C3-N4 | 1.445 |
| N4-C5 | 1.453 |
| C5-O6 | 1.421 |
| C5-C7 | 1.529 |
| C7-C8 | 1.530 |
| C8-C9 | 1.521 |
| C9-O10 | 1.432 |
| O10-C11 | 1.390 |
| C11-O12 | 1.415 |
| O12-C13 | 1.395 |
| C13-S14 | 1.849 |
| S14-N15 | 1.631 |
| S14=O16 | 1.424 |
| S14=O17 | 1.430 |
| C13-C18 | 1.535 |
| C18-S19 | 1.818 |
| S19-C3 | 1.825 |
| C18-C9 | 1.534 |

| angle | value (degrees) |
| --- | --- |
| C1-C2-C3 | 113.5 |
| C2-C3-N4 | 110.5 |
| C2-C3-S19 | 111.8 |
| N4-C3-S19 | 110.6 |
| C3-N4-C5 | 118.5 |
| N4-C5-O6 | 113.3 |
| N4-C5-C7 | 114.9 |
| O6-C5-C7 | 110.3 |
| C5-C7-C8 | 114.4 |
| C7-C8-C9 | 116.7 |
| C8-C9-O10 | 104.1 |
| C8-C9-C18 | 115.3 |
| O10-C9-C18 | 108.3 |
| C9-O10-C11 | 112.2 |